## Bond dissociation enthalpies of CN(C)CN(C)C(=O)CCc1ccccc1 (calculated, gas phase, 298.15 K, machine-learned potential, ±0.6 kcal/mol)

bond: radicals formed; bond dissociation enthalpy (kcal/mol)
- C-H: CN(C)CN(C)C(=O)CCc1cc[c]cc1 + [H]; 112.7
- C-H: CN(C)CN(C)C(=O)CCc1c[c]ccc1 + [H]; 112.4
- C-H: CN(C)CN(C)C(=O)CCc1[c]cccc1 + [H]; 112.3
- C-C: [CH2]CC(=O)N(C)CN(C)C + [c]1ccccc1; 104.4
- C-H: CN(C)CN(C)C(=O)[CH]Cc1ccccc1 + [H]; 94.9
- C-H: [CH2]N(CN(C)C)C(=O)CCc1ccccc1 + [H]; 94.4
- C-H: [CH2]N(C)CN(C)C(=O)CCc1ccccc1 + [H]; 92.8
- C-N: C[N]CN(C)C + O=[C]CCc1ccccc1; 92.1
- C-H: CN(C)[CH]N(C)C(=O)CCc1ccccc1 + [H]; 90.2
- C-H: CN(C)CN(C)C(=O)C[CH]c1ccccc1 + [H]; 89.3
- C-N: CN(C)C[N]C(=O)CCc1ccccc1 + [CH3]; 88.1
- C-C: CN(C)CN(C)[C]=O + [CH2]Cc1ccccc1; 86.9
- C-N: [CH2]N(C)C + C[N]C(=O)CCc1ccccc1; 84.2
- C-N: [CH3] + C[N]CN(C)C(=O)CCc1ccccc1; 80.6
- C-C: [CH2]C(=O)N(C)CN(C)C + [CH2]c1ccccc1; 75.8
- C-N: C[N]C + [CH2]N(C)C(=O)CCc1ccccc1; 75.5